Bonds broken and formed, calculated (isolated molecules, 298.15 K, bond dissociation enthalpies in kJ/mol, ±2 kJ/mol)

CN(C)COC(=O)NC[N+](=O)[O-] + hydrogen, [H][H] → O=C(O)NC[N+](=O)[O-] + trimethylamine, CN(C)C: ΔH -50 kJ/mol
  broken: O-C in CN(C)COC(=O)NC[N+](=O)[O-] 372, H-H in hydrogen, [H][H] 435
  formed: O-H in O=C(O)NC[N+](=O)[O-] 470, C-H in trimethylamine, CN(C)C 387